# Electron affinities of radicals (computed, gas phase, 298.15 K, from a machine-learned potential, ±2 kJ/mol)

radical: anion | electron affinity (kJ/mol)
CCC[C](Cl)C(=O)OC: CCC[C-](Cl)C(=O)OC | 171